Computed bond strengths (gas phase, 298.15 K, some bonds left out, ±2 kJ/mol)

**Sc1ccncc1Cc1ccccc1**

bond  radicals formed              bond dissociation enthalpy (kJ/mol)
C-S   [SH] + [c]1ccncc1Cc1ccccc1   373.9
C-C   Sc1[c]cncc1 + [CH2]c1ccccc1  388.5
C-C   [CH2]c1cnccc1S + [c]1ccccc1  383.1
S-H   [S]c1ccncc1Cc1ccccc1 + [H]   353.4
C-H   Sc1[c]cncc1Cc1ccccc1 + [H]   474.6
C-H   Sc1c[c]ncc1Cc1ccccc1 + [H]   450.6
C-H   Sc1ccn[c]c1Cc1ccccc1 + [H]   447.5
C-H   Sc1ccncc1[CH]c1ccccc1 + [H]  352.6
C-H   Sc1ccncc1Cc1[c]cccc1 + [H]   471.4
C-H   Sc1ccncc1Cc1c[c]ccc1 + [H]   471.5
C-H   Sc1ccncc1Cc1cc[c]cc1 + [H]   473.1

**Sc1cnccc1-c1ccccc1**

bond  radicals formed             bond dissociation enthalpy (kJ/mol)
C-S   [SH] + [c]1cnccc1-c1ccccc1  364.1
C-C   Sc1[c]ccnc1 + [c]1ccccc1    491.3
S-H   [S]c1cnccc1-c1ccccc1 + [H]  340.6
C-H   Sc1[c]nccc1-c1ccccc1 + [H]  447.0
C-H   Sc1cn[c]cc1-c1ccccc1 + [H]  452.8
C-H   Sc1cnc[c]c1-c1ccccc1 + [H]  474.3
C-H   Sc1cnccc1-c1[c]cccc1 + [H]  469.0
C-H   Sc1cnccc1-c1c[c]ccc1 + [H]  471.9
C-H   Sc1cnccc1-c1cc[c]cc1 + [H]  472.6

**Sc1cnccc1Cc1ccccc1**

bond  radicals formed              bond dissociation enthalpy (kJ/mol)
C-S   [SH] + [c]1cnccc1Cc1ccccc1   373.5
C-C   Sc1[c]ccnc1 + [CH2]c1ccccc1  387.4
C-C   [CH2]c1ccncc1S + [c]1ccccc1  385.1
S-H   [S]c1cnccc1Cc1ccccc1 + [H]   339.0
C-H   Sc1[c]nccc1Cc1ccccc1 + [H]   448.8
C-H   Sc1cn[c]cc1Cc1ccccc1 + [H]   450.7
C-H   Sc1cnc[c]c1Cc1ccccc1 + [H]   471.9
C-H   Sc1cnccc1[CH]c1ccccc1 + [H]  352.4
C-H   Sc1cnccc1Cc1[c]cccc1 + [H]   473.0
C-H   Sc1cnccc1Cc1c[c]ccc1 + [H]   471.4
C-H   Sc1cnccc1Cc1cc[c]cc1 + [H]   473.1

**Sc1cnccc1Cl**

bond  radicals formed      bond dissociation enthalpy (kJ/mol)
C-S   [SH] + Clc1[c]cncc1  374.3
C-Cl  Sc1[c]ccnc1 + [Cl]   403.2
S-H   [S]c1cnccc1Cl + [H]  343.6
C-H   Sc1[c]nccc1Cl + [H]  449.4
C-H   Sc1cnc[c]c1Cl + [H]  479.0

**c1ccc(-c2ccncc2-c2ccccc2)cc1**

bond  radicals formed                         bond dissociation enthalpy (kJ/mol)
C-C   [c]1ccccc1 + [c]1ccncc1-c1ccccc1        487.9
C-C   [c]1cnccc1-c1ccccc1 + [c]1ccccc1        490.3
C-H   [c]1ccc(-c2ccncc2-c2ccccc2)cc1 + [H]    472.6
C-H   [c]1cccc(-c2ccncc2-c2ccccc2)c1 + [H]    471.8
C-H   [c]1ccccc1-c1ccncc1-c1ccccc1 + [H]      472.4
C-H   [c]1cncc(-c2ccccc2)c1-c1ccccc1 + [H]    473.6
C-H   [c]1cc(-c2ccccc2)c(-c2ccccc2)cn1 + [H]  450.3
C-H   [c]1nccc(-c2ccccc2)c1-c1ccccc1 + [H]    448.6
C-H   [c]1ccccc1-c1cnccc1-c1ccccc1 + [H]      472.5
C-H   [c]1cccc(-c2cnccc2-c2ccccc2)c1 + [H]    471.5
C-H   [c]1ccc(-c2cnccc2-c2ccccc2)cc1 + [H]    472.5

**c1ccc(-c2ccncc2C2CC2)cc1**

bond  radicals formed                     bond dissociation enthalpy (kJ/mol)
C-C   [c]1ccccc1 + [c]1ccncc1C1CC1        482.4
C-C   [c]1cnccc1-c1ccccc1 + [CH]1CC1      466.0
C-H   [c]1ccc(-c2ccncc2C2CC2)cc1 + [H]    472.5
C-H   [c]1cccc(-c2ccncc2C2CC2)c1 + [H]    471.3
C-H   [c]1ccccc1-c1ccncc1C1CC1 + [H]      469.6
C-H   [c]1cncc(C2CC2)c1-c1ccccc1 + [H]    473.0
C-H   [c]1cc(-c2ccccc2)c(C2CC2)cn1 + [H]  449.7
C-H   [c]1nccc(-c2ccccc2)c1C1CC1 + [H]    448.8
C-H   c1ccc(-c2ccncc2[C]2CC2)cc1 + [H]    404.6
C-H   [CH]1CC1c1cnccc1-c1ccccc1 + [H]     456.2